**Geometry (computed, isolated molecules, Å, at the energy minimum)**

C1CC([C@@H]2[C@H]3CCC[C@H]32)C1, C10H16:

26
C1CC([C@@H]2[C@H]3CCC[C@H]32)C1
C 1.82 1.74 -1.46
C 0.65 1.16 -2.28
H -0.97 -0.68 2.98
C -0.57 -1.28 2.16
H 0.97 0.32 -2.91
C -0.07 1.51 0.03
H -1.77 -2.64 -0.37
H 1.84 2.39 0.63
H 0.51 -1.39 2.29
C -1.23 -2.64 1.84
H 2.50 0.94 -1.17
H 1.11 -0.38 -0.05
H 0.85 3.38 -0.43
H -2.29 -2.62 2.09
C -1.00 -2.34 0.35
C 1.16 2.36 -0.22
H -0.04 -2.73 0.01
H 2.40 2.46 -2.03
C 0.09 0.01 -0.03
C -0.88 -0.84 0.71
H -0.78 -3.54 2.26
H 0.23 1.92 -2.93
H -1.88 -0.38 0.68
C -0.38 0.76 -1.25
H -1.41 0.61 -1.56
H -0.86 1.90 0.65

Rotational constants (GHz): 3.426, 0.725, 0.665

C=C/C=C(/C(=C)C)C(=O)[Si](C)(C)C, C11H18OSi:

31
C=C/C=C(/C(=C)C)C(=O)[Si](C)(C)C
H -1.66 -3.80 -2.07
H -0.08 2.15 3.06
H 1.25 2.60 1.98
C 1.93 -0.75 -0.28
C -0.07 2.08 -0.97
C 2.63 -0.01 0.59
C -0.15 -2.04 -0.71
H -0.21 3.59 2.05
C 0.16 2.56 2.08
H -2.86 2.60 0.77
O -0.54 -0.81 2.11
H -2.05 -1.96 0.35
C 2.56 -1.24 -1.56
H -3.19 -3.59 -1.06
Si -0.62 1.54 0.73
C -1.53 -2.42 -0.48
H 1.98 -0.92 -2.42
H 2.60 -2.33 -1.58
H 3.57 -0.86 -1.65
H -0.44 3.09 -1.18
H 0.35 -2.54 -1.53
H 3.66 0.26 0.40
C 0.54 -1.11 0.00
H 2.20 0.31 1.54
H -2.80 1.19 1.84
C -0.17 -0.31 1.06
C -2.48 1.58 0.87
H -2.95 0.97 0.10
H -0.46 1.41 -1.73
C -2.16 -3.32 -1.24
H 1.01 2.09 -1.05

Rotational constants (GHz): 0.783, 0.570, 0.422

N[C@H]1CCCC[C@H](CCO)CC1, C10H21NO:

33
N[C@H]1CCCC[C@H](CCO)CC1
H 1.54 1.17 2.72
H -0.89 -0.99 -2.80
H -1.63 -1.05 0.37
H 1.01 0.64 -2.48
H -0.67 1.83 2.63
C 1.80 1.43 -0.68
H 2.55 0.64 -0.58
N -0.72 -0.21 2.90
H -2.38 1.14 1.17
H 1.39 -0.03 1.48
C -0.25 -1.43 -2.03
H 0.70 -3.55 -0.77
C -1.35 1.03 0.80
C 0.63 0.86 -1.48
C 1.06 0.97 1.76
H -1.13 1.96 0.27
C -0.88 -2.74 -1.57
H 0.81 2.81 0.65
C 1.53 1.99 0.72
H 0.71 -1.65 -2.50
C -0.02 -0.41 -0.91
H -1.89 -2.58 -1.22
H 0.68 -0.87 -0.21
O -0.18 -3.34 -0.48
H -1.70 -0.24 3.15
H -0.93 -3.44 -2.42
H -0.14 1.63 -1.62
C -0.45 0.94 2.04
H -0.51 -1.07 2.41
H 2.26 2.22 -1.28
H -2.11 0.04 -0.92
H 2.46 2.44 1.06
C -1.33 -0.14 -0.17

Rotational constants (GHz): 1.145, 0.663, 0.521

N[C@H]1CCCC[C@@H](CCO)CC1, C10H21NO:

33
N[C@H]1CCCC[C@@H](CCO)CC1
C 3.21 0.67 0.69
H -1.05 2.29 -1.13
N -2.67 2.05 0.60
H -3.19 -0.28 -0.37
H 0.93 -1.60 -1.95
C -1.68 0.98 0.43
H 2.84 -1.39 0.33
C 0.58 0.95 -0.82
C -1.70 -1.65 0.37
H -2.20 2.95 0.66
C 0.54 -1.62 -0.93
H -3.17 1.93 1.48
O 2.63 0.67 1.99
H -2.43 -2.44 0.51
H -1.09 -2.94 -1.24
C -0.96 -1.90 -0.96
C -0.93 1.23 -0.88
H -1.44 -1.32 -1.75
C 1.03 -0.37 -0.20
H 2.98 -0.41 -1.12
H 3.06 1.65 0.21
H 1.03 1.76 -0.24
H 4.28 0.49 0.75
C 2.56 -0.43 -0.11
H 3.08 1.33 2.53
H -1.41 0.69 -1.69
H 0.99 1.03 -1.83
H -1.00 -1.73 1.20
H -3.06 -0.35 1.37
H 1.02 -2.47 -0.44
C -2.47 -0.33 0.45
H -0.96 0.96 1.26
H 0.66 -0.40 0.83

Rotational constants (GHz): 1.180, 0.612, 0.495